**Isomers (calculated, isolated molecules, 298.15 K)**

C4H7NSi (±0.3 kcal/mol):

isomer,relative enthalpy (kcal/mol)
C#CN1C[C@@H]1[SiH3],62.8
N#C/C=C\C[SiH3],0.0

C11H15N (±0.5 kcal/mol):

isomer,relative enthalpy (kcal/mol)
c1ccc(CCC[C@@H]2CN2)cc1,22.3
CC(C)c1ncccc1C1CC1,15.5
CC(C)c1cccnc1C1CC1,14.8
C=Cc1ncccc1C(C)(C)C,12.2
C=Cc1cccnc1C(C)(C)C,11.1
CN(C)c1ccc2c(c1)CCC2,4.0
C=C(N)C[C@@H](C)c1ccccc1,3.6
c1ccc2c(c1)CCCCCN2,0.0

C11H19N3O3 (±0.7 kcal/mol):

isomer,relative enthalpy (kcal/mol)
N[C@@H]1COCC[C@@H]2[C@@H]1C[C@@H]1NC[C@H]([N+](=O)[O-])[C@@H]21,72.1
NC(=O)[C@@]12CCOC[C@@H]1NCC[C@@H]1CON[C@H]12,31.4
COC(=O)CO[C@@]12NCN[C@@]13CCC[C@H]3CN2,0.0

C8H14ClNO (±0.2 kcal/mol):

isomer,relative enthalpy (kcal/mol)
CC[C@@]1(/C=N\O)CC[C@H](Cl)C1,2.0
CC[C@@]1(/C=N\O)CC[C@@H](Cl)C1,1.8
CC[C@@]1(/C=N/O)CC[C@H](Cl)C1,1.0
CC[C@@]1(/C=N/O)CC[C@@H](Cl)C1,0.0

C8H13ClF2N2O4 (±0.3 kcal/mol):

isomer,relative enthalpy (kcal/mol)
OC[C@@]1(Cl)N[C@@](O)(CN[C@@H]2CO2)[C@H](F)[C@H](F)O1,3.2
OC[C@@]1(Cl)N[C@@](O)(CN[C@@H]2CO2)[C@H](F)[C@@H](F)O1,0.9
OC[C@@]1(Cl)N[C@@](O)(CN[C@H]2CO2)[C@@H](F)[C@@H](F)O1,0.0

C14H18F3N3O (±0.3 kcal/mol):

isomer,relative enthalpy (kcal/mol)
COc1cnnc2c1[C@@H](C(F)(F)F)[C@@H]1[C@H](CC[C@@H]1CN)C2,7.2
COc1cnnc2c1[C@@H](C(F)(F)F)[C@H]1[C@@H](CN)CC[C@H]1C2,5.5
COc1cnnc2c1[C@@H](C(F)(F)F)[C@@H]1[C@H](CN)CC[C@H]1C2,2.0
COc1cnnc2c1[C@@H](C(F)(F)F)[C@@H]1[C@H](CN)CC[C@@H]1C2,0.0

C8H7Br (±0.19 kcal/mol):

isomer,relative enthalpy (kcal/mol)
C#C[C@H]1C=C[C@@H](Br)C=C1,0.4
C#C[C@H]1C=C[C@H](Br)C=C1,0.0

C16H28F2N2O (±0.3 kcal/mol):

isomer,relative enthalpy (kcal/mol)
CC(=O)N[C@@](C)([C@@H]1C[C@H]2CCNC[C@]21C(F)F)C(C)(C)C,1.7
CC(=O)N[C@@](C)([C@H]1C[C@@H]2CCNC[C@@]21C(F)F)C(C)(C)C,0.6
CC(=O)N[C@@](C)([C@@H]1C[C@@H]2CCNC[C@@]21C(F)F)C(C)(C)C,0.0